Computed geometry and vibrations of CC(C)[C@@H](O)/C=C\C(=O)C(=O)O, C8H12O4 (isolated molecules, Å, at the energy minimum)

Vibrational wavenumbers, cm⁻¹: 35, 58, 63, 99, 141, 166, 218, 226, 238, 266, 281, 290, 347, 374, 388, 460, 509, 535, 557, 629, 720, 731, 742, 831, 865, 870, 930, 961, 977, 1028, 1029, 1049, 1101, 1138, 1157, 1209, 1212, 1246, 1274, 1314, 1345, 1374, 1389, 1405, 1411, 1424, 1470, 1494, 1503, 1516, 1520, 1665, 1720, 1842, 3026, 3039, 3042, 3059, 3098, 3113, 3116, 3121, 3169, 3219, 3654, 3851
Zero-point energy: 513.5 kJ/mol
Entropy at 298.15 K (vibrations below 60 cm^-1 counted as 60): 474.9 J/(mol K)
Rotational constants (GHz): 1.878, 0.449, 0.415

24
CC(C)[C@@H](O)/C=C\C(=O)C(=O)O
C 1.742 0.975 0.310
H 2.189 0.875 -3.349
O 0.882 0.559 -1.886
C -0.813 -1.711 1.565
O -1.636 1.148 1.510
H -1.495 -1.374 2.345
H -2.547 -2.167 -0.546
O 4.118 1.553 -1.183
H -0.277 -1.210 -0.454
H 0.676 0.991 2.103
C -2.403 -1.118 -0.288
C -1.011 -0.898 0.292
C 3.142 1.240 -1.803
H -1.009 -2.765 1.373
H 0.205 -1.626 1.944
C -0.768 0.604 0.521
H -0.912 1.116 -0.434
O 3.094 1.154 -3.130
C 0.612 0.870 1.028
H -2.556 -0.524 -1.190
H 2.682 1.183 0.799
C 1.796 0.884 -1.144
H -2.534 1.100 1.179
H -3.178 -0.860 0.437